Geometry and vibrations (computed, gas phase, Å, at the energy minimum)

COC(=O)/C=C\C=C\c1ccncc1, C11H11NO2:

Harmonic vibrations (cm^-1): 22, 40, 53, 84, 139, 152, 162, 177, 242, 265, 299, 365, 382, 402, 445, 536, 564, 628, 677, 706, 752, 760, 818, 842, 871, 877, 903, 917, 979, 992, 1004, 1007, 1032, 1043, 1090, 1108, 1125, 1186, 1213, 1217, 1238, 1248, 1264, 1265, 1303, 1335, 1366, 1440, 1455, 1482, 1496, 1508, 1530, 1597, 1639, 1652, 1680, 1767, 3065, 3142, 3146, 3150, 3171, 3176, 3181, 3190, 3203, 3210, 3224
Zero-point energy: 521.6 kJ/mol
Entropy at 298.15 K (vibrations below 60 cm^-1 counted as 60): 481.0 J/(mol K)
Rotational constants (GHz): 2.122, 0.238, 0.214

25
COC(=O)/C=C\C=C\c1ccncc1 C11H11NO2
C -1.07 2.62 -0.01
H 1.92 -4.05 -0.79
C -0.35 0.30 0.56
C 0.88 -4.13 2.28
C -0.57 2.64 -1.40
N 1.46 -4.55 1.15
H 0.88 -4.82 3.11
C -0.30 -0.66 1.51
C 0.90 -2.43 0.17
H -0.74 -0.46 2.48
H 0.69 3.79 -3.38
C 1.45 -3.70 0.12
H -0.62 4.97 -3.61
C 0.30 -1.99 1.35
C -0.38 3.96 -3.31
H -0.89 3.24 -3.94
C 0.30 -2.88 2.43
C -0.96 1.58 0.83
H 0.08 0.14 -0.42
H -0.15 -2.59 3.37
H 0.94 -1.80 -0.71
O -0.02 1.74 -1.99
H -1.55 3.53 0.32
H -1.38 1.70 1.83
O -0.82 3.84 -1.96

CO/C=C/C=C/C(C)C, C8H14O:

Harmonic vibrations (cm^-1): 50, 68, 92, 143, 217, 224, 230, 256, 270, 299, 359, 368, 453, 462, 501, 652, 817, 862, 863, 930, 941, 963, 972, 986, 999, 1134, 1134, 1176, 1184, 1204, 1218, 1245, 1276, 1313, 1325, 1345, 1355, 1396, 1399, 1418, 1477, 1494, 1496, 1503, 1508, 1516, 1517, 1672, 1715, 3022, 3026, 3028, 3032, 3089, 3098, 3103, 3114, 3116, 3118, 3132, 3161, 3191, 3196
Zero-point energy: 534.9 kJ/mol
Entropy at 298.15 K (vibrations below 60 cm^-1 counted as 60): 428.9 J/(mol K)
Rotational constants (GHz): 4.989, 0.490, 0.485

23
CO/C=C/C=C/C(C)C C8H14O
H 1.26 0.15 -0.60
H -0.85 -5.19 1.44
C -0.60 -4.18 1.12
H -0.63 2.53 -0.22
H -0.42 -4.17 0.05
C -1.62 -2.07 1.14
H 0.29 -3.83 1.64
H -2.51 -1.54 1.43
C 0.36 0.67 -0.30
C 1.46 2.86 0.16
C -0.59 -1.44 0.55
O -1.72 -3.38 1.45
H 2.43 2.48 -0.17
H 1.38 2.02 -2.47
C 0.44 2.41 -2.08
C -0.63 -0.02 0.28
C 0.33 2.14 -0.58
H 1.43 3.93 -0.03
H 1.38 2.70 1.24
H 0.41 3.48 -2.29
H -0.38 1.93 -2.62
H 0.30 -1.98 0.26
H -1.53 0.51 0.58

CO/C=C\C=C\C(C)C, C8H14O:

Harmonic vibrations (cm^-1): 31, 42, 83, 110, 161, 180, 206, 229, 271, 290, 367, 384, 433, 490, 535, 713, 759, 862, 864, 920, 931, 958, 973, 981, 1000, 1116, 1135, 1158, 1183, 1185, 1204, 1225, 1273, 1300, 1322, 1346, 1365, 1399, 1417, 1438, 1490, 1494, 1496, 1505, 1508, 1514, 1516, 1672, 1716, 3020, 3026, 3028, 3034, 3088, 3098, 3103, 3112, 3116, 3118, 3156, 3159, 3163, 3193
Zero-point energy: 533.3 kJ/mol
Entropy at 298.15 K (vibrations below 60 cm^-1 counted as 60): 438.0 J/(mol K)
Rotational constants (GHz): 4.387, 0.517, 0.512

23
CO/C=C\C=C\C(C)C C8H14O
C -1.22 2.01 3.85
H 2.74 -1.39 -1.33
C 0.29 -0.15 -1.09
H -0.29 -3.19 -2.59
H 0.33 0.54 -1.93
H -0.71 2.94 4.11
H 2.04 -1.18 -2.94
H 2.17 -2.79 -2.24
C 1.97 -1.75 -2.01
H 0.53 -2.15 -0.47
C -0.49 -2.14 -2.35
H -0.03 -0.36 0.97
H -1.13 1.31 4.67
H -0.80 3.25 1.79
H -1.48 -2.08 -1.91
H -2.28 2.22 3.67
C -0.28 1.72 0.41
H -0.50 -1.58 -3.29
C 0.57 -1.59 -1.40
H -0.24 2.43 -0.40
O -0.62 1.40 2.72
C 0.01 0.32 0.13
C -0.58 2.20 1.62